Heats of reaction, computed (gas phase, 298.15 K, ±0.02 eV)

reaction: type | ΔH (eV) | ΔG (eV)
CC#CCC(=O)[SiH3] + ClCl -> CC#CC(Cl)C(=O)[SiH3] + Cl: chlorination of a saturated carbon | -1.127 | -1.105
CC(=O)B(O)O + [H][H] -> CC(O)B(O)O: hydrogenation of the C=O bond | -0.737 | -0.351
CC(=O)Br + Cl -> CC(=O)Cl + Br: exchange of bromine for chlorine | 0.041 | 0.042
CC(=O)C(=O)CC1CC1 + NO -> CC(=NO)C(=O)CC1CC1 + O: oxime formation | -0.634 | -0.558
CC(=O)C(=O)CCN + CO -> COC(C)(O)C(=O)CCN: addition of methanol to the carbonyl group | -0.547 | 0.055
CC(=O)C(=O)O + NO -> CC(=NO)C(=O)O + O: oxime formation | -0.594 | -0.532
CC(=O)C(C)=O + NO -> CC(=O)C(C)=NO + O: oxime formation | -0.646 | -0.588
CC(=O)C(F)(F)F + C -> CC(F)(F)F + CC=O: exchange of groups with methane | -0.121 | -0.163
CC(=O)C(N)=O + C -> CC(C)=O + NC=O: exchange of groups with methane | 0.275 | 0.167
CC(=O)CB(O)O + O -> CC(O)(O)CB(O)O: hydration of the carbonyl group | -0.160 | 0.368
CC(=O)CC(=O)C#N + ClCl -> CC(=O)C(Cl)C(=O)C#N + Cl: chlorination of a saturated carbon | -1.024 | -0.988
CC(=O)CC(=O)S + NO -> CC(CC(=O)S)=NO + O: oxime formation | -0.526 | -0.429